Computed enthalpies of isomers of C13H21NOS (gas phase, 298.15 K, machine-learned potential, ±1.1 kJ/mol)

| isomer | enthalpy above the lowest of these (kJ/mol) |
| --- | --- |
| CO[C@H]1CCC[C@H](C#C[C@@H]2CCCCS2)N1 | 0.0 |
| CO[C@H]1CCC[C@H](C#C[C@H]2CCCCS2)N1 | 3.2 |
| CO[C@H]1CCC[C@@H](C#C[C@H]2CCCCS2)N1 | 15.8 |
| CO[C@H]1CCC[C@@H](C#C[C@@H]2CCCCS2)N1 | 16.5 |